**Calculated geometry and vibrations of CC(C)[C@H]1N[C@H]1[S@](C)=O, C6H13NOS (gas phase, Å, at the energy minimum)**

22
CC(C)[C@H]1N[C@H]1[S@](C)=O C6H13NOS
H -1.0108 -2.2515 2.4009
H 0.4813 1.5061 -2.4523
H -0.6521 2.6209 -1.6932
H 2.2619 2.2551 -0.7161
C 1.4728 2.2937 0.0378
H -2.7181 -2.5454 1.9624
H -1.4261 -3.3813 1.0606
H -1.0808 0.9158 -1.8779
H 1.0917 3.3137 0.0691
O -2.4080 -1.5414 -0.7836
C 0.8991 -0.0939 -0.2744
H 0.2787 -2.2213 -0.4679
C -0.2638 1.6037 -1.6602
C 0.0698 -1.2793 0.0288
H 1.8056 -1.3453 1.1045
C -1.7007 -2.4692 1.5879
H 1.9132 2.0624 1.0071
C 0.3597 1.3108 -0.3008
S -1.6669 -1.1031 0.4241
H -0.4104 1.3794 0.4700
H 1.7159 -0.2793 -0.9659
N 0.9883 -0.7506 1.0391

Vibrational wavenumbers, cm⁻¹: 50, 62, 113, 153, 220, 232, 235, 249, 268, 308, 336, 374, 402, 496, 554, 694, 721, 809, 891, 908, 934, 938, 952, 973, 982, 986, 1048, 1104, 1133, 1161, 1169, 1202, 1251, 1260, 1323, 1328, 1353, 1358, 1405, 1425, 1459, 1469, 1473, 1496, 1500, 1513, 1522, 3027, 3029, 3042, 3056, 3100, 3105, 3118, 3118, 3119, 3134, 3149, 3160, 3524
Zero-point energy: 5.113 eV
Entropy at 298.15 K (vibrations below 60 cm^-1 counted as 60): 428.6 J/(mol K)
Rotational constants (GHz): 2.454, 0.895, 0.739